Computed conformers (isolated molecules, atoms numbered as in the SMILES, hydrogens last, from a machine-learned potential, ±0.4 kJ/mol)

Oc1nnc(F)c2c1O[C@H]([C@@H](O)CC1NCCCCN1)C2:

| conformer | shape | energy above the lowest (kJ/mol) |
| --- | --- | --- |
| 1 | H22-O1-C2-N3 0°; O9-C10-C11-O12 -69°; C10-C11-O12-H25 154°; C10-C11-C13-C14 179°; C11-C13-C14-N15 66°; hydrogen bond O12-H···N15 1.89 Å | 0.0 |
| 2 | H22-O1-C2-N3 0°; O9-C10-C11-O12 -69°; C10-C11-O12-H25 157°; C10-C11-C13-C14 176°; C11-C13-C14-N15 -173°; hydrogen bond O12-H···N20 1.87 Å | 2.4 |
| 3 | H22-O1-C2-N3 0°; O9-C10-C11-O12 49°; C10-C11-O12-H25 -49°; C10-C11-C13-C14 178°; C11-C13-C14-N15 -48°; hydrogen bond N20-H···O12 2.14 Å | 9.3 |
| 4 | H22-O1-C2-N3 0°; O9-C10-C11-O12 58°; C10-C11-O12-H25 166°; C10-C11-C13-C14 176°; C11-C13-C14-N15 66°; hydrogen bond O12-H···N15 1.95 Å | 11.5 |
| 5 | H22-O1-C2-N3 0°; O9-C10-C11-O12 54°; C10-C11-O12-H25 -53°; C10-C11-C13-C14 -179°; C11-C13-C14-N15 -60° | 14.1 |

CS(=O)(=O)COC(=S)Cc1ccc(Cl)cc1:

| conformer | shape | energy above the lowest (kJ/mol) |
| --- | --- | --- |
| 1 | C1-S2-C5-O6 66°; S2-C5-O6-C7 -105°; C5-O6-C7-S8 -9°; O6-C7-C9-C10 -79°; C7-C9-C10-C11 -93° | 0.0 |
| 2 | C1-S2-C5-O6 67°; S2-C5-O6-C7 -104°; C5-O6-C7-S8 -8°; O6-C7-C9-C10 -81°; C7-C9-C10-C11 -98° | 0.2 |
| 3 | C1-S2-C5-O6 -56°; S2-C5-O6-C7 -95°; C5-O6-C7-S8 -14°; O6-C7-C9-C10 -56°; C7-C9-C10-C11 -61° | 4.0 |
| 4 | C1-S2-C5-O6 62°; S2-C5-O6-C7 -165°; C5-O6-C7-S8 -5°; O6-C7-C9-C10 -64°; C7-C9-C10-C11 99° | 5.7 |
| 5 | C1-S2-C5-O6 65°; S2-C5-O6-C7 171°; C5-O6-C7-S8 6°; O6-C7-C9-C10 82°; C7-C9-C10-C11 109° | 9.0 |

NC[C@H]1[C@H](CB(O)O)CC[C@@H]1S(=O)(=O)CC(N)=O:

| conformer | shape | energy above the lowest (kJ/mol) |
| --- | --- | --- |
| 1 | H19-N1-C2-C3 -112°; N1-C2-C3-C4 -66°; C3-C4-C5-B6 -61°; C4-C5-B6-O7 -89°; C5-B6-O7-H27 -2°; hydrogen bond N1-H···O18 2.21 Å; hydrogen bond N17-H···O14 2.11 Å | 0.0 |
| 2 | H19-N1-C2-C3 -56°; N1-C2-C3-C4 -177°; C3-C4-C5-B6 59°; C4-C5-B6-O7 -102°; C5-B6-O7-H27 -4°; hydrogen bond N17-H···O14 2.10 Å | 1.2 |
| 3 | H19-N1-C2-C3 178°; N1-C2-C3-C4 -175°; C3-C4-C5-B6 61°; C4-C5-B6-O7 88°; C5-B6-O7-H27 -178°; hydrogen bond N17-H···O14 2.07 Å | 4.0 |
| 4 | H19-N1-C2-C3 -70°; N1-C2-C3-C4 69°; C3-C4-C5-B6 67°; C4-C5-B6-O7 -106°; C5-B6-O7-H27 175°; hydrogen bond N17-H···O13 2.15 Å | 6.2 |
| 5 | H19-N1-C2-C3 60°; N1-C2-C3-C4 174°; C3-C4-C5-B6 178°; C4-C5-B6-O7 -62°; C5-B6-O7-H27 -2°; hydrogen bond N17-H···O13 2.17 Å | 6.9 |

NC[C@H]1[C@@H](CB(O)O)CC[C@H]1S(=O)(=O)CC(N)=O:

| conformer | shape | energy above the lowest (kJ/mol) |
| --- | --- | --- |
| 1 | H19-N1-C2-C3 -86°; N1-C2-C3-C4 -57°; C3-C4-C5-B6 -62°; C4-C5-B6-O7 -69°; C5-B6-O7-H27 -2°; hydrogen bond N1-H···O14 2.21 Å; hydrogen bond N17-H···O13 2.12 Å | 0.0 |
| 2 | H19-N1-C2-C3 -84°; N1-C2-C3-C4 -56°; C3-C4-C5-B6 -171°; C4-C5-B6-O7 24°; C5-B6-O7-H27 178°; hydrogen bond N1-H···O14 2.20 Å; hydrogen bond N17-H···O13 2.09 Å | 3.9 |
| 3 | H19-N1-C2-C3 -84°; N1-C2-C3-C4 -57°; C3-C4-C5-B6 -172°; C4-C5-B6-O7 21°; C5-B6-O7-H27 -2°; hydrogen bond N1-H···O13 2.21 Å; hydrogen bond N17-H···O14 2.17 Å | 8.4 |
| 4 | H19-N1-C2-C3 -87°; N1-C2-C3-C4 -57°; C3-C4-C5-B6 -61°; C4-C5-B6-O7 -69°; C5-B6-O7-H27 -3°; hydrogen bond N1-H···O14 2.21 Å; hydrogen bond N17-H···O14 2.07 Å | 8.6 |
| 5 | H19-N1-C2-C3 -179°; N1-C2-C3-C4 87°; C3-C4-C5-B6 -173°; C4-C5-B6-O7 22°; C5-B6-O7-H27 177°; hydrogen bond N17-H···O13 2.11 Å | 23.2 |

NC[C@H]1[C@@H](CB(O)O)CC[C@@H]1S(=O)(=O)CC(N)=O:

| conformer | shape | energy above the lowest (kJ/mol) |
| --- | --- | --- |
| 1 | H19-N1-C2-C3 72°; N1-C2-C3-C4 -178°; C3-C4-C5-B6 -170°; C4-C5-B6-O7 10°; C5-B6-O7-H27 178°; hydrogen bond N1-H···O18 2.24 Å; hydrogen bond N17-H···O13 2.06 Å | 0.0 |
| 2 | H19-N1-C2-C3 71°; N1-C2-C3-C4 -179°; C3-C4-C5-B6 -171°; C4-C5-B6-O7 -154°; C5-B6-O7-H27 -177°; hydrogen bond N1-H···O18 2.25 Å; hydrogen bond N17-H···O13 2.06 Å | 0.1 |
| 3 | H19-N1-C2-C3 -170°; N1-C2-C3-C4 -168°; C3-C4-C5-B6 -172°; C4-C5-B6-O7 -169°; C5-B6-O7-H27 -178°; hydrogen bond N17-H···O14 2.07 Å | 0.6 |
| 4 | H19-N1-C2-C3 63°; N1-C2-C3-C4 55°; C3-C4-C5-B6 -84°; C4-C5-B6-O7 -61°; C5-B6-O7-H27 177°; hydrogen bond N17-H···O13 2.06 Å | 0.8 |
| 5 | H19-N1-C2-C3 161°; N1-C2-C3-C4 -60°; C3-C4-C5-B6 -62°; C4-C5-B6-O7 162°; C5-B6-O7-H27 178°; hydrogen bond N17-H···O14 2.12 Å | 1.5 |